Conformers, calculated (gas phase, atoms numbered as in the SMILES, hydrogens last, ±0.4 kJ/mol)

OC[C@]1(/C=C/c2ncco2)C[C@@H]2CCO[C@H](OC(F)(F)F)[C@@H]2C1

conformer: shape | energy above the lowest (kJ/mol)
- 1: H24-O1-C2-C3 -57°; O1-C2-C3-C4 65°; C2-C3-C4-C5 -109°; C4-C5-C6-N7 178°; O15-C16-O17-C18 56° | 0.0
- 2: H24-O1-C2-C3 -58°; O1-C2-C3-C4 64°; C2-C3-C4-C5 -101°; C4-C5-C6-N7 179°; O15-C16-O17-C18 91°; C11 on C12 equatorial; O17 on C16 equatorial; C23 on C22 axial | 0.5
- 3: H24-O1-C2-C3 -58°; O1-C2-C3-C4 64°; C2-C3-C4-C5 -101°; C4-C5-C6-N7 178°; O15-C16-O17-C18 75°; C11 on C12 equatorial; O17 on C16 equatorial; C23 on C22 axial | 1.2
- 4: H24-O1-C2-C3 55°; O1-C2-C3-C4 -68°; C2-C3-C4-C5 117°; C4-C5-C6-N7 -178°; O15-C16-O17-C18 90°; C11 on C12 equatorial; O17 on C16 equatorial; C23 on C22 axial | 2.6
- 5: H24-O1-C2-C3 -65°; O1-C2-C3-C4 -61°; C2-C3-C4-C5 132°; C4-C5-C6-N7 180°; O15-C16-O17-C18 57° | 3.1

OC[C@]1(/C=C/c2ncco2)C[C@@H]2CCO[C@@H](OC(F)(F)F)[C@@H]2C1

- 1: H24-O1-C2-C3 58°; O1-C2-C3-C4 -67°; C2-C3-C4-C5 115°; C4-C5-C6-N7 1°; O15-C16-O17-C18 -89°; C11 on C12 equatorial; O17 on C16 axial; C23 on C22 axial | 0.0
- 2: H24-O1-C2-C3 -179°; O1-C2-C3-C4 -177°; C2-C3-C4-C5 -136°; C4-C5-C6-N7 -178°; O15-C16-O17-C18 -85°; C11 on C12 equatorial; O17 on C16 axial; C23 on C22 axial | 0.7
- 3: H24-O1-C2-C3 -52°; O1-C2-C3-C4 65°; C2-C3-C4-C5 13°; C4-C5-C6-N7 0°; O15-C16-O17-C18 -64°; C11 on C12 equatorial; O17 on C16 axial; C23 on C22 axial | 2.4
- 4: H24-O1-C2-C3 81°; O1-C2-C3-C4 -177°; C2-C3-C4-C5 -135°; C4-C5-C6-N7 1°; O15-C16-O17-C18 -62°; C11 on C12 equatorial; O17 on C16 axial; C23 on C22 axial | 3.1
- 5: H24-O1-C2-C3 57°; O1-C2-C3-C4 60°; C2-C3-C4-C5 -2°; C4-C5-C6-N7 -1°; O15-C16-O17-C18 -67°; C11 on C12 equatorial; O17 on C16 axial; C23 on C22 axial | 5.3

FC(F)/C=C/C=C\Br

- 1: F1-C2-C4-C5 -121°; C4-C5-C6-C7 180° | 0.0
- 2: F1-C2-C4-C5 -124°; C4-C5-C6-C7 -24° | 16.4

FC(F)/C=C\C=C/Br

- 1: F1-C2-C4-C5 -122°; C4-C5-C6-C7 -180° | 0.0
- 2: F1-C2-C4-C5 -117°; C4-C5-C6-C7 -62° | 13.2
- 3: F1-C2-C4-C5 2°; C4-C5-C6-C7 69° | 28.2

N#CC#Cc1csc(O)c1

- 1: S7-C8-O9-H12 -179° | 0.0
- 2: S7-C8-O9-H12 3° | 2.8

C[S@](=O)CN(C=O)Cc1ccc(F)cc1

- 1: C1-S2-C4-N5 54°; S2-C4-N5-C6 -105°; C4-N5-C6-O7 3°; C4-N5-C8-C9 55°; N5-C8-C9-C10 -107° | 0.0
- 2: C1-S2-C4-N5 -179°; S2-C4-N5-C6 104°; C4-N5-C6-O7 -1°; C4-N5-C8-C9 -59°; N5-C8-C9-C10 106° | 5.2
- 3: C1-S2-C4-N5 60°; S2-C4-N5-C6 -105°; C4-N5-C6-O7 6°; C4-N5-C8-C9 -141°; N5-C8-C9-C10 -109° | 5.8